# Conformers, calculated (isolated molecules, atoms numbered as in the SMILES, hydrogens last, ±0.1 kcal/mol)

## CC(C)[C@H]1C[C@H](F)C(=O)O1

| conformer | shape | relative energy (kcal/mol) |
| --- | --- | --- |
| 1 | C1-C2-C4-C5 61° | 0.00 |
| 2 | C1-C2-C4-C5 65° | 0.71 |
| 3 | C1-C2-C4-C5 180° | 1.07 |

## CC(C)[C@H](CCN1CCCCC1)[C@H](N)c1coc(NCC(=O)O)n1

| conformer | shape | relative energy (kcal/mol) |
| --- | --- | --- |
| 1 | C1-C2-C4-C5 34°; C2-C4-C5-C6 70°; C4-C5-C6-N7 49°; C5-C6-N7-C8 -173°; C2-C4-C13-N14 -172°; C6 on N7 equatorial; hydrogen bond O23-H···N24 1.79 Å | 0.00 |
| 2 | C1-C2-C4-C5 33°; C2-C4-C5-C6 67°; C4-C5-C6-N7 164°; C5-C6-N7-C8 -170°; C2-C4-C13-N14 57°; C6 on N7 equatorial | 1.16 |
| 3 | C1-C2-C4-C5 -48°; C2-C4-C5-C6 -61°; C4-C5-C6-N7 166°; C5-C6-N7-C8 -171°; C2-C4-C13-N14 39°; C6 on N7 axial | 6.40 |
| 4 | C1-C2-C4-C5 75°; C2-C4-C5-C6 -59°; C4-C5-C6-N7 88°; C5-C6-N7-C8 -164°; C2-C4-C13-N14 79°; C6 on N7 equatorial | 6.48 |
| 5 | C1-C2-C4-C5 84°; C2-C4-C5-C6 -66°; C4-C5-C6-N7 -177°; C5-C6-N7-C8 63°; C2-C4-C13-N14 -55° | 7.54 |

## CC(C)[C@H](CCN1CCCCC1)[C@@H](N)c1coc(NCC(=O)O)n1

| conformer | shape | relative energy (kcal/mol) |
| --- | --- | --- |
| 1 | C1-C2-C4-C5 57°; C2-C4-C5-C6 169°; C4-C5-C6-N7 169°; C5-C6-N7-C8 64°; C2-C4-C13-N14 87°; C6 on N7 equatorial | 0.00 |
| 2 | C1-C2-C4-C5 93°; C2-C4-C5-C6 -91°; C4-C5-C6-N7 58°; C5-C6-N7-C8 -171°; C2-C4-C13-N14 77°; C6 on N7 equatorial; hydrogen bond N14-H···N7 2.19 Å | 1.41 |
| 3 | C1-C2-C4-C5 33°; C2-C4-C5-C6 70°; C4-C5-C6-N7 170°; C5-C6-N7-C8 -65°; C2-C4-C13-N14 66°; C6 on N7 equatorial | 2.63 |
| 4 | C1-C2-C4-C5 75°; C2-C4-C5-C6 -72°; C4-C5-C6-N7 -150°; C5-C6-N7-C8 171°; C2-C4-C13-N14 -179°; C6 on N7 axial | 3.72 |
| 5 | C1-C2-C4-C5 -23°; C2-C4-C5-C6 173°; C4-C5-C6-N7 -169°; C5-C6-N7-C8 80°; C2-C4-C13-N14 -164°; C6 on N7 equatorial | 5.24 |

## CC(=O)Oc1cccc(S(=O)(=O)NCN(C)C)c1

| conformer | shape | relative energy (kcal/mol) |
| --- | --- | --- |
| 1 | C1-C2-O4-C5 -179°; C2-O4-C5-C6 -121°; C8-C9-S10-O11 -150°; C9-S10-N13-C14 62°; S10-N13-C14-N15 169° | 0.00 |
| 2 | C1-C2-O4-C5 -180°; C2-O4-C5-C6 123°; C8-C9-S10-O11 17°; C9-S10-N13-C14 -62°; S10-N13-C14-N15 -169° | 0.02 |
| 3 | C1-C2-O4-C5 178°; C2-O4-C5-C6 123°; C8-C9-S10-O11 161°; C9-S10-N13-C14 -72°; S10-N13-C14-N15 129° | 0.25 |
| 4 | C1-C2-O4-C5 178°; C2-O4-C5-C6 120°; C8-C9-S10-O11 6°; C9-S10-N13-C14 89°; S10-N13-C14-N15 -122° | 0.29 |
| 5 | C1-C2-O4-C5 -179°; C2-O4-C5-C6 -125°; C8-C9-S10-O11 -17°; C9-S10-N13-C14 -59°; S10-N13-C14-N15 -161° | 0.75 |

## C=C[C@H](COC)C[C@H](C=C)C(=C)C

| conformer | shape | relative energy (kcal/mol) |
| --- | --- | --- |
| 1 | C1-C2-C3-C4 -113°; C2-C3-C4-O5 177°; C3-C4-O5-C6 180°; C2-C3-C7-C8 -59°; C3-C7-C8-C9 -60° | 0.00 |
| 2 | C1-C2-C3-C4 -114°; C2-C3-C4-O5 177°; C3-C4-O5-C6 -178°; C2-C3-C7-C8 -64°; C3-C7-C8-C9 -71° | 0.20 |
| 3 | C1-C2-C3-C4 -124°; C2-C3-C4-O5 60°; C3-C4-O5-C6 179°; C2-C3-C7-C8 -173°; C3-C7-C8-C9 177° | 0.30 |
| 4 | C1-C2-C3-C4 119°; C2-C3-C4-O5 158°; C3-C4-O5-C6 178°; C2-C3-C7-C8 -175°; C3-C7-C8-C9 -178° | 0.44 |
| 5 | C1-C2-C3-C4 -118°; C2-C3-C4-O5 166°; C3-C4-O5-C6 -179°; C2-C3-C7-C8 -173°; C3-C7-C8-C9 -173° | 0.83 |

## NC(=O)c1csc(N)n1

| conformer | shape | relative energy (kcal/mol) |
| --- | --- | --- |
| 1 | H10-N1-C2-O3 2°; N1-C2-C4-C5 -180°; S6-C7-N8-H13 33° | 0.00 |
| 2 | H10-N1-C2-O3 -156°; N1-C2-C4-C5 28°; S6-C7-N8-H13 167° | 6.52 |

14
NC(=O)c1csc(N)n1 conformer 1, 0.00 kcal/mol
N -1.7202 -1.6356 -0.8126
C -0.5000 -1.8793 -0.2833
O -0.0293 -2.9923 -0.1317
C 0.2413 -0.6503 0.1079
C 1.4817 -0.6772 0.6562
S 2.0017 0.9280 0.9822
C 0.4998 1.5182 0.3322
N 0.2018 2.8610 0.3395
N -0.3183 0.5994 -0.0807
H -2.2953 -2.4129 -1.0754
H -2.0524 -0.6916 -0.8823
H 2.0839 -1.5419 0.8710
H 0.9827 3.4848 0.2327
H -0.5772 3.0898 -0.2557

14
NC(=O)c1csc(N)n1 conformer 2, 6.52 kcal/mol
N -2.2541 1.3829 -0.8528
C -0.8827 1.3784 -0.8844
O -0.2357 2.2349 -1.4445
C -0.2549 0.1911 -0.2343
C -0.8353 -1.0365 -0.1282
S 0.2578 -2.1354 0.6189
C 1.4223 -0.8429 0.7223
N 2.6336 -1.0262 1.3469
N 1.0307 0.2956 0.2438
H -2.7222 0.8996 -0.1086
H -2.6847 2.2264 -1.1894
H -1.7960 -1.3587 -0.4898
H 3.2740 -0.2724 1.1550
H 3.0472 -1.9368 1.2453